Conformers of C=C/C=C(\Oc1ccccc1)C(=O)Cl (calculated, isolated molecules, atoms numbered as in the SMILES, hydrogens last, machine-learned potential, ±0.004 eV):

| conformer | shape | relative energy (eV) |
| --- | --- | --- |
| 1 | C1-C2-C3-C4 180°; C3-C4-O5-C6 118°; C4-O5-C6-C7 -25°; C3-C4-C12-O13 173° | 0.000 |
| 2 | C1-C2-C3-C4 178°; C3-C4-O5-C6 123°; C4-O5-C6-C7 -27°; C3-C4-C12-O13 170° | 0.001 |
| 3 | C1-C2-C3-C4 179°; C3-C4-O5-C6 114°; C4-O5-C6-C7 -20°; C3-C4-C12-O13 -14° | 0.011 |